**Spiral of single atoms of C and H, C14H14, computed**

Start (Å):
C -0.99 -0.05 -0.02
H -0.94 -0.90 -0.01
C 0.18 -1.50 0.05
H 1.11 -1.34 -0.16
C 1.92 -0.47 0.03
H 1.96 0.46 -0.01
C 1.61 1.49 -0.05
H 0.98 2.16 0.01
C 0.05 2.43 -0.05
H -0.96 2.46 0.09
C -1.97 1.99 0.09
H -2.65 1.18 0.06
C -2.96 0.21 -0.14
H -2.97 -0.85 0.01
C -2.73 -1.82 0.08
H -1.91 -2.56 0.00
C -1.17 -3.27 0.04
H -0.08 -3.54 -0.01
C 0.90 -3.55 0.03
H 1.95 -3.21 0.02
C 2.83 -2.64 0.08
H 3.43 -1.85 -0.07
C 3.87 -0.96 -0.01
H 4.04 0.20 -0.14
C 3.98 1.26 -0.05
H 3.61 2.36 -0.05
C 3.09 3.03 0.00
H 2.20 3.81 -0.05

Relaxed: C6H6, 2 C3H2 and 2 CH2
Energy released: 7693 kJ/mol, ±2%

Relaxed positions (Å):
C (-3.57, 0.50, 0.55); H (-3.87, -0.52, 0.35); C (-0.89, -1.58, 0.48); H (-0.53, -0.60, 0.72); C (2.83, -0.94, -1.02); H (1.86, -0.71, -1.42); C (4.54, 1.06, -0.94); H (1.97, 1.75, 0.44); C (1.09, 1.57, 1.03); H (0.04, 1.79, 0.95); C (-2.50, 1.39, 0.80); H (-4.59, 2.57, 0.83); C (-3.86, 1.78, 0.75); H (-6.36, -2.94, 0.99); C (-5.61, -2.70, 0.25); H (-4.54, -2.84, 0.17); C (-2.00, -2.40, 0.18); H (0.01, -3.70, 0.13); C (-0.67, -2.87, 0.23); H (2.36, -2.96, -0.68); C (3.11, -2.19, -0.61); H (4.08, -2.44, -0.21); C (3.77, 0.13, -0.97); H (7.11, 1.12, -0.13); C (6.71, 2.06, -0.47); H (7.35, 2.93, -0.46); C (5.45, 2.16, -0.91); H (5.06, 3.11, -1.25)

Heated to 2200 K, 1.5 ps at each temperature: C6H6, C2H4 and 2 C3H2